## Bond lengths and angles (computed, isolated molecules, atoms numbered as in the SMILES, hydrogens last)

### O=C[C@@H]1CCCCC[C@@H](C(=O)OC(=O)O[C@@H]2Cc3nonc3S2)C1

bond: length (Å)
- O1=C2: 1.207
- C2-C3: 1.511
- C3-C4: 1.538
- C4-C5: 1.536
- C5-C6: 1.535
- C6-C7: 1.526
- C7-C8: 1.523
- C8-C9: 1.542
- C9-C10: 1.502
- C10=O11: 1.196
- C10-O12: 1.383
- O12-C13: 1.371
- C13=O14: 1.189
- C13-O15: 1.336
- O15-C16: 1.439
- C16-C17: 1.540
- C17-C18: 1.488
- C18:N19: 1.293
- N19:O20: 1.381
- O20:N21: 1.392
- N21:C22: 1.295
- C22-S23: 1.739
- C9-C24: 1.534
- C24-C3: 1.527
- S23-C16: 1.822
- C22:C18: 1.417

angle: value (degrees)
- O1-C2-C3: 124.9
- C2-C3-C4: 108.9
- C2-C3-C24: 111.2
- C4-C3-C24: 118.8
- C3-C4-C5: 115.9
- C4-C5-C6: 115.0
- C5-C6-C7: 117.4
- C6-C7-C8: 116.7
- C7-C8-C9: 114.9
- C8-C9-C10: 107.2
- C8-C9-C24: 113.9
- C10-C9-C24: 110.5
- C9-C10-O11: 128.4
- C9-C10-O12: 110.3

### O=C[C@@H]1CCCCC[C@@H](C(=O)OC(=O)O[C@H]2Cc3nonc3S2)C1

bond: length (Å)
- O1=C2: 1.207
- C2-C3: 1.514
- C3-C4: 1.535
- C4-C5: 1.531
- C5-C6: 1.534
- C6-C7: 1.533
- C7-C8: 1.526
- C8-C9: 1.523
- C9-C10: 1.501
- C10=O11: 1.186
- C10-O12: 1.412
- O12-C13: 1.343
- C13=O14: 1.195
- C13-O15: 1.337
- O15-C16: 1.425
- C16-C17: 1.534
- C17-C18: 1.487
- C18:N19: 1.293
- N19:O20: 1.381
- O20:N21: 1.394
- N21:C22: 1.296
- C22-S23: 1.739
- C9-C24: 1.548
- C24-C3: 1.532
- S23-C16: 1.840
- C22:C18: 1.417

angle: value (degrees)
- O1-C2-C3: 125.8
- C2-C3-C4: 107.9
- C2-C3-C24: 112.4
- C4-C3-C24: 118.0
- C3-C4-C5: 116.9
- C4-C5-C6: 118.2
- C5-C6-C7: 116.7
- C6-C7-C8: 115.9
- C7-C8-C9: 114.6
- C8-C9-C10: 110.7
- C8-C9-C24: 112.9
- C10-C9-C24: 108.6
- C9-C10-O11: 128.9
- C9-C10-O12: 109.5

### O=C[C@@H]1CCCCC[C@H](C(=O)OC(=O)O[C@H]2Cc3nonc3S2)C1

bond: length (Å)
- O1=C2: 1.205
- C2-C3: 1.514
- C3-C4: 1.541
- C4-C5: 1.532
- C5-C6: 1.525
- C6-C7: 1.525
- C7-C8: 1.531
- C8-C9: 1.534
- C9-C10: 1.506
- C10=O11: 1.192
- C10-O12: 1.390
- O12-C13: 1.364
- C13=O14: 1.190
- C13-O15: 1.337
- O15-C16: 1.432
- C16-C17: 1.534
- C17-C18: 1.487
- C18:N19: 1.293
- N19:O20: 1.381
- O20:N21: 1.393
- N21:C22: 1.296
- C22-S23: 1.739
- C9-C24: 1.541
- C24-C3: 1.525
- S23-C16: 1.836
- C22:C18: 1.416

angle: value (degrees)
- O1-C2-C3: 125.4
- C2-C3-C4: 108.3
- C2-C3-C24: 109.5
- C4-C3-C24: 115.7
- C3-C4-C5: 115.1
- C4-C5-C6: 116.9
- C5-C6-C7: 116.8
- C6-C7-C8: 117.0
- C7-C8-C9: 114.1
- C8-C9-C10: 110.6
- C8-C9-C24: 114.8
- C10-C9-C24: 105.6
- C9-C10-O11: 128.2
- C9-C10-O12: 110.0